**Reaction enthalpies from bond strengths (calculated, isolated molecules, 298.15 K, bond dissociation enthalpies in kcal/mol, from a machine-learned potential, ±0.5 kcal/mol)**

COc1ccc(SC)nc1 + [H][H] -> CS + COc1cccnc1: ΔH -5.6 kcal/mol
  broken: S-C in COc1ccc(SC)nc1 84.4, H-H in [H][H] 104.1
  formed: S-H in CS 86.1, C-H in COc1cccnc1 108.0